Computed bonds broken and formed (isolated molecules, 298.15 K, bond dissociation enthalpies in kJ/mol, from a machine-learned potential, ±2 kJ/mol):

CC(=O)c1c[nH]c2cc(CO)ccc12 + N (ammonia) → CC(N)=O (acetamide) + OCc1ccc2cc[nH]c2c1; broken C-C in CC(=O)c1c[nH]c2cc(CO)ccc12 450, N-H in N (ammonia) 449; formed C-N in CC(N)=O (acetamide) 410, C-H in OCc1ccc2cc[nH]c2c1 501; ΔH 899 - 911 = -12 kJ/mol

CCN(O)c1ncncn1 + Br (hydrogen bromide) → CBr (bromomethane) + CN(O)c1ncncn1; broken C-C in CCN(O)c1ncncn1 345, Br-H in Br (hydrogen bromide) 365; formed C-Br in CBr (bromomethane) 294, C-H in CN(O)c1ncncn1 386; ΔH 710 - 680 = 30 kJ/mol